Electron affinities of radicals, computed (gas phase, 298.15 K, ±0.019 eV)

radical,anion,electron affinity (eV)
[NH]C(O)([SiH3])CO,[NH-]C(O)([SiH3])CO,2.061
O=C[CH]C=CCO,O=C[CH-]C=CCO,2.196
[O]CC=CCC=O,O=CCC=CC[O-],2.214
CC(C)(C)c1ccccc1[O],CC(C)(C)c1ccccc1[O-],2.326
NC(O)([SiH3])C[O],NC(O)([SiH3])C[O-],2.775
COC(=O)c1nc([O])cc(C2CC2)n1,COC(=O)c1nc([O-])cc(C2CC2)n1,3.646